# Computed isomers (gas phase, 298.15 K)

## C6H9F2NO (±0.8 kJ/mol)

isomer: enthalpy above the lowest of these (kJ/mol)
- CC(=O)N/C=C\CC(F)F: 0.0
- CC(=O)N/C=C/CC(F)F: 2.3

## C11H19NO2 (±1 kJ/mol)

- C=C[C@@H](CCO)C[C@@H](C=C)NC(C)=O: 2.9
- C=C[C@@H](CCO)C[C@H](C=C)NC(C)=O: 0.0

## C10H12N4 (±3 kJ/mol)

- NNc1ccc2ccc(NN)cc2c1: 153.6
- CC(C)(C)c1cc2nccnc2nn1: 108.5
- C#CN1CC[C@@H](NC)c2nccnc21: 238.4
- c1ccc(CCCc2ncn[nH]2)nc1: 0.0
- CC(C)(C)c1ncnc2ncncc12: 7.9
- CN[C@@H]1C[C@@H](C#N)Nc2cnccc21: 66.7

## C14H14N2O (±3 kJ/mol)

- Nc1ccc(C/C(O)=C/c2ccncc2)cc1: 0.0
- Nc1ccc(C[C@@H](N=O)c2ccccc2)cc1: 165.7

## C11H14FN (±1 kJ/mol)

- CN(C)[C@@H]1C[C@@H]1c1ccc(F)cc1: 0.0
- CN(C)[C@@H]1C[C@H]1c1ccc(F)cc1: 0.0

## C19H22O (±1.3 kJ/mol)

- O[C@@H](c1ccccc1)[C@H]1CCCc2ccccc2CC1: 0.0
- O[C@@H](c1ccccc1)[C@@H]1CCCc2ccccc2CC1: 4.2